Reaction energies (computed, gas phase, 298.15 K, ±3 kJ/mol)

{"reaction": "COCN(C)C(=O)CC#N + C → CCC#N + COCN(C)C=O", "delta_h_kj_per_mol": 12, "gibbs_energy_of_reaction_kj_per_mol": 1, "log10_k": -0.1}
{"reaction": "O=C(Cc1ccncc1)C(=O)Cc1cccs1 + C → CC(=O)C(=O)Cc1ccncc1 + Cc1cccs1", "delta_h_kj_per_mol": 17, "gibbs_energy_of_reaction_kj_per_mol": 0, "log10_k": -0.0}
{"reaction": "C#Cc1ccc(C#C)c(F)c1 + ClCl → C#Cc1ccc(C#C)c(Cl)c1F + Cl", "delta_h_kj_per_mol": -106, "gibbs_energy_of_reaction_kj_per_mol": -104, "log10_k": 18.2}